## Reaction thermochemistry, calculated (gas phase, 298.15 K, machine-learned potential, ±0.7 kcal/mol)

reaction: type, heat of reaction (kcal/mol)
COC(=O)CN=CCCl + chlorine (ClCl) -> COC(=O)C(Cl)N=CCCl + hydrogen chloride (Cl): chlorination of a saturated carbon, -28.4
COC(=O)CN=CCCl + water (O) -> COC(=O)CN=CCO + hydrogen chloride (Cl): exchange of chlorine for hydroxyl, 2.9
COC(=O)CN=CCCl + water (O) -> methanol (CO) + O=C(O)CN=CCCl: hydrolysis of the C(=O)-O bond, 5.0
COC(=O)CN=CCCl + methane (C) -> C=NCC(=O)OC + chloroethane (CCCl): exchange of groups with methane, 6.4
COC(=O)CN=CCNC(C)=O + hydrogen ([H][H]) -> COC(=O)CNCCNC(C)=O: hydrogenation of the C=N bond, -22.5
COC(=O)CN=CCNC(C)=O + chlorine (ClCl) -> COC(=O)CN=CCNC(=O)CCl + hydrogen chloride (Cl): chlorination of a saturated carbon, -24.3
COC(=O)CN=CCNC(C)=O + water (O) -> acetic acid (CC(=O)O) + COC(=O)CN=CCN: hydrolysis of the C(=O)-N bond, 6.7
COC(=O)CN=CCNC(C)=O + methane (C) -> C=NCC(=O)OC + CCNC(C)=O: exchange of groups with methane, 9.9